Geometry and vibrations, calculated (isolated molecules, Å, at the energy minimum)

**C1C[C@@H]2Cc3n[nH]nc3S[C@@H]2CS1, C8H11N3S2**

24
C1C[C@@H]2Cc3n[nH]nc3S[C@@H]2CS1 C8H11N3S2
C 1.127 -0.072 -2.623
C -0.059 -0.845 -2.058
C -0.155 -0.815 -0.515
C -1.280 0.116 -0.051
C -1.300 0.219 1.434
N -2.321 0.673 2.162
N -1.878 0.575 3.404
N -0.649 0.102 3.568
C -0.263 -0.134 2.315
S 1.283 -0.811 1.886
C 1.195 -0.427 0.106
C 1.575 1.032 -0.131
S 1.322 1.556 -1.863
H 0.986 0.122 -3.685
H 2.057 -0.631 -2.522
H 0.013 -1.879 -2.401
H -0.980 -0.434 -2.474
H -0.388 -1.821 -0.159
H -1.146 1.103 -0.501
H -2.236 -0.267 -0.408
H -2.443 0.843 4.188
H 1.968 -1.075 -0.311
H 2.614 1.188 0.149
H 0.957 1.682 0.488

Frequencies (harmonic, cm-1): 51, 104, 158, 213, 234, 255, 272, 310, 319, 375, 405, 410, 487, 489, 542, 589, 690, 701, 708, 738, 752, 781, 840, 874, 932, 941, 970, 990, 999, 1064, 1097, 1122, 1135, 1163, 1180, 1205, 1209, 1219, 1234, 1274, 1287, 1297, 1332, 1339, 1348, 1358, 1382, 1401, 1438, 1483, 1485, 1491, 1495, 1504, 1553, 3032, 3042, 3052, 3055, 3063, 3069, 3084, 3092, 3115, 3119, 3685
Zero-point energy: 121.0 kcal/mol
Entropy at 298.15 K (vibrations below 60 cm^-1 counted as 60): 428.8 J/(mol K)
Rotational constants (GHz): 1.305, 0.446, 0.408

**C1C[C@@H]2Cc3nn[nH]c3CC[C@H]2N1, C9H14N4**

27
C1C[C@@H]2Cc3nn[nH]c3CC[C@H]2N1 C9H14N4
C 0.445 -2.024 -2.216
C 0.822 -2.262 -0.744
C 0.626 -0.897 -0.053
C -0.027 -1.002 1.317
C -0.128 0.311 2.014
N 0.161 0.451 3.341
N 0.006 1.695 3.690
N -0.380 2.357 2.591
C -0.478 1.545 1.512
C -0.901 2.011 0.160
C -0.070 1.421 -0.978
C -0.168 -0.091 -1.087
N 0.425 -0.565 -2.332
H -0.538 -2.464 -2.422
H 1.161 -2.454 -2.914
H 0.178 -3.018 -0.296
H 1.850 -2.603 -0.641
H 1.596 -0.407 0.055
H -1.019 -1.452 1.204
H 0.550 -1.671 1.956
H -0.543 3.347 2.646
H -0.840 3.100 0.124
H -1.952 1.754 0.003
H -0.422 1.859 -1.915
H 0.980 1.700 -0.869
H -1.232 -0.385 -1.007
H -0.102 -0.258 -3.139

Frequencies (harmonic, cm-1): 43, 95, 130, 214, 247, 280, 289, 310, 340, 384, 488, 497, 576, 598, 643, 661, 706, 725, 774, 792, 846, 851, 899, 936, 957, 988, 1014, 1034, 1056, 1078, 1086, 1096, 1117, 1139, 1152, 1180, 1191, 1213, 1220, 1248, 1257, 1274, 1289, 1300, 1314, 1336, 1337, 1352, 1364, 1388, 1403, 1406, 1416, 1452, 1486, 1488, 1492, 1502, 1525, 1532, 1634, 2885, 2978, 3016, 3025, 3034, 3045, 3062, 3072, 3087, 3091, 3092, 3117, 3530, 3657
Zero-point energy: 147.7 kcal/mol
Entropy at 298.15 K (vibrations below 60 cm^-1 counted as 60): 417.6 J/(mol K)
Rotational constants (GHz): 1.861, 0.552, 0.443

**C1C[C@@H]2Cc3nnoc3CC[C@@H]2NCN1, C10H16N4O**

31
C1C[C@@H]2Cc3nnoc3CC[C@@H]2NCN1 C10H16N4O
C 1.058 0.247 2.645
C -0.105 -0.500 1.983
C -0.537 -0.044 0.583
C -1.381 -1.160 -0.045
C -2.289 -0.647 -1.106
N -3.566 -1.115 -1.336
N -4.126 -0.458 -2.247
O -3.203 0.543 -2.700
C -2.100 0.382 -1.966
C -0.909 1.237 -2.199
C 0.367 0.500 -1.793
C 0.650 0.410 -0.292
N 1.812 -0.459 -0.099
C 2.754 0.043 0.906
N 2.389 -0.221 2.273
H 1.006 1.318 2.435
H 0.970 0.140 3.726
H 0.166 -1.558 1.936
H -0.983 -0.435 2.630
H -1.187 0.830 0.702
H -1.997 -1.625 0.726
H -0.715 -1.941 -0.426
H -0.869 1.491 -3.258
H -1.006 2.178 -1.652
H 1.221 1.004 -2.250
H 0.336 -0.511 -2.209
H 0.906 1.427 0.042
H 2.305 -0.565 -0.976
H 3.720 -0.423 0.718
H 2.873 1.131 0.809
H 2.439 -1.219 2.438

Frequencies (harmonic, cm-1): 49, 105, 116, 187, 223, 237, 266, 286, 293, 326, 341, 372, 400, 444, 514, 530, 571, 596, 648, 657, 682, 706, 745, 763, 775, 800, 852, 892, 940, 947, 964, 970, 1005, 1025, 1037, 1074, 1090, 1108, 1116, 1134, 1160, 1187, 1200, 1212, 1228, 1238, 1266, 1276, 1286, 1302, 1337, 1344, 1362, 1366, 1379, 1381, 1387, 1403, 1407, 1418, 1427, 1444, 1480, 1482, 1489, 1492, 1495, 1503, 1505, 1522, 1674, 2941, 2968, 3012, 3023, 3028, 3032, 3034, 3039, 3070, 3076, 3083, 3086, 3094, 3097, 3516, 3524
Zero-point energy: 168.8 kcal/mol
Entropy at 298.15 K (vibrations below 60 cm^-1 counted as 60): 448.8 J/(mol K)
Rotational constants (GHz): 1.504, 0.360, 0.314

**C1C[C@@H]2N[C@@H]2CS1, C5H9NS**

16
C1C[C@@H]2N[C@@H]2CS1 C5H9NS
C 0.425 -1.073 -1.222
C 0.746 0.413 -1.220
C 0.393 1.094 0.075
N 0.848 0.435 1.305
C -0.596 0.539 1.032
C -1.328 -0.768 0.822
S -1.324 -1.363 -0.885
H 0.623 -1.506 -2.201
H 1.024 -1.604 -0.483
H 0.196 0.895 -2.030
H 1.813 0.556 -1.409
H 0.464 2.175 0.049
H 1.127 1.124 1.993
H -1.142 1.270 1.617
H -2.377 -0.655 1.088
H -0.893 -1.530 1.468

Frequencies (harmonic, cm-1): 103, 243, 329, 360, 387, 495, 623, 692, 726, 779, 829, 862, 891, 934, 969, 985, 1033, 1056, 1128, 1164, 1175, 1209, 1231, 1258, 1278, 1302, 1333, 1390, 1414, 1460, 1470, 1479, 1480, 3029, 3058, 3065, 3083, 3114, 3125, 3135, 3147, 3526
Zero-point energy: 86.3 kcal/mol
Entropy at 298.15 K (vibrations below 60 cm^-1 counted as 60): 333.3 J/(mol K)
Rotational constants (GHz): 3.594, 2.243, 1.608